Geometry (computed, isolated molecules, Å, at the energy minimum):

24
C6H10N4O3S
N 0.0164 -2.6906 0.8373
H 0.0960 -1.6079 -1.3838
N -0.3366 0.7564 -0.0290
H -2.4039 1.6764 -1.1379
H -0.1142 0.7774 -2.1436
H -0.8749 3.8831 -0.0793
O 2.8568 -0.7122 0.0856
H 0.7756 2.3766 0.5705
C -1.6838 0.2337 -0.0886
C 0.9313 -0.9164 -1.3056
N 1.8088 -2.2302 2.1955
O -2.4580 0.7153 -1.1685
S -0.2501 -3.4928 2.2108
H 1.5755 -1.0417 -2.1751
C -0.2700 2.0848 0.4703
H -1.6502 -0.8466 -0.2078
H -2.1576 0.4669 0.8686
C 1.1665 -2.0612 0.9947
H -0.7571 2.1177 1.4465
C 0.4494 0.5307 -1.2425
N 1.1418 -3.0009 2.9824
H 1.3211 1.1826 -1.1982
O -0.9429 2.9912 -0.4271
C 1.7602 -1.1924 -0.0753
SMILES: O=C(CCN(CO)CO)c1nnsn1